## Bond strengths (computed, isolated molecules, 298.15 K, some bonds left out, from a machine-learned potential, ±0.5 kcal/mol)

### O=[N+]([O-])C1C=COC1

| bond | radicals formed | bond dissociation enthalpy (kcal/mol) |
| --- | --- | --- |
| C-H | O=[N+]([O-])C1[C]=COC1 + [H] | 120.8 |
| C-H | O=[N+]([O-])C1C=[C]OC1 + [H] | 116.9 |
| C-H | O=[N+]([O-])C1[CH]OC=C1 + [H] | 94.6 |
| C-H | O=[N+]([O-])[C]1C=COC1 + [H] | 80.5 |
| C-N | O=[N+][O-] + [CH]1C=COC1 | 44.6 |

### O=[N+]([O-])c1ccc(C2C=COC2)cc1

| bond | radicals formed | bond dissociation enthalpy (kcal/mol) |
| --- | --- | --- |
| C-H | O=[N+]([O-])c1ccc(C2[C]=COC2)cc1 + [H] | 119.0 |
| C-H | O=[N+]([O-])c1ccc(C2C=[C]OC2)cc1 + [H] | 116.4 |
| C-H | O=[N+]([O-])c1[c]cc(C2C=COC2)cc1 + [H] | 115.2 |
| C-H | O=[N+]([O-])c1c[c]c(C2C=COC2)cc1 + [H] | 113.4 |
| C-H | O=[N+]([O-])c1ccc(C2[CH]OC=C2)cc1 + [H] | 94.3 |
| C-C | O=[N+]([O-])c1cc[c]cc1 + [CH]1C=COC1 | 86.3 |
| C-N | O=[N+][O-] + [c]1ccc(C2C=COC2)cc1 | 74.1 |
| C-H | O=[N+]([O-])c1ccc([C]2C=COC2)cc1 + [H] | 73.2 |

### OB(O)C1C=COC1

| bond | radicals formed | bond dissociation enthalpy (kcal/mol) |
| --- | --- | --- |
| B-O | [OH] + O[B]C1C=COC1 | 149.6 |
| C-H | OB(O)C1[C]=COC1 + [H] | 117.8 |
| C-H | OB(O)C1C=[C]OC1 + [H] | 116.0 |
| C-H | OB(O)C1[CH]OC=C1 + [H] | 91.8 |
| C-B | O[B]O + [CH]1C=COC1 | 84.5 |
| C-H | OB(O)[C]1C=COC1 + [H] | 74.4 |

### OCC1C=COC1

| bond | radicals formed | bond dissociation enthalpy (kcal/mol) |
| --- | --- | --- |
| C-H | OCC1[C]=COC1 + [H] | 118.6 |
| C-H | OCC1C=[C]OC1 + [H] | 115.8 |
| O-H | [O]CC1C=COC1 + [H] | 107.2 |
| C-O | [OH] + [CH2]C1C=COC1 | 95.8 |
| C-H | O[CH]C1C=COC1 + [H] | 94.8 |
| C-H | OCC1[CH]OC=C1 + [H] | 94.8 |
| C-H | OC[C]1C=COC1 + [H] | 82.9 |
| C-C | [CH2]O + [CH]1C=COC1 | 70.4 |

### OCCC1C=COC1

| bond | radicals formed | bond dissociation enthalpy (kcal/mol) |
| --- | --- | --- |
| C-H | OCCC1[C]=COC1 + [H] | 118.2 |
| C-H | OCCC1C=[C]OC1 + [H] | 115.1 |
| O-H | [O]CCC1C=COC1 + [H] | 105.0 |
| C-H | OC[CH]C1C=COC1 + [H] | 98.9 |
| C-H | O[CH]CC1C=COC1 + [H] | 94.4 |
| C-H | OCCC1[CH]OC=C1 + [H] | 94.3 |
| C-O | [OH] + [CH2]CC1C=COC1 | 94.1 |
| C-C | [CH2]O + [CH2]C1C=COC1 | 86.8 |
| C-H | OCC[C]1C=COC1 + [H] | 81.1 |
| C-C | [CH2]CO + [CH]1C=COC1 | 72.1 |

### BrC1CCOCC1

| bond | radicals formed | bond dissociation enthalpy (kcal/mol) |
| --- | --- | --- |
| C-H | BrC1[CH]COCC1 + [H] | 97.6 |
| C-H | Br[C]1CCOCC1 + [H] | 97.5 |
| C-H | BrC1C[CH]OCC1 + [H] | 96.3 |
| C-Br | [Br] + [CH]1CCOCC1 | 71.7 |

### C#CC1CCOCC1

| bond | radicals formed | bond dissociation enthalpy (kcal/mol) |
| --- | --- | --- |
| C-H | [C]#CC1CCOCC1 + [H] | 133.2 |
| C-C | [C]#C + [CH]1CCOCC1 | 124.2 |
| C-H | C#CC1[CH]COCC1 + [H] | 101.7 |
| C-H | C#CC1C[CH]OCC1 + [H] | 96.0 |
| C-H | C#C[C]1CCOCC1 + [H] | 87.2 |

### C1CC(C2CC2)CCO1

| bond | radicals formed | bond dissociation enthalpy (kcal/mol) |
| --- | --- | --- |
| C-H | [CH]1CC1C1CCOCC1 + [H] | 108.8 |
| C-H | C1CC([C]2CC2)CCO1 + [H] | 106.7 |
| C-H | [CH]1COCCC1C1CC1 + [H] | 100.6 |
| C-C | [CH]1CCOCC1 + [CH]1CC1 | 98.5 |
| C-H | C1C[C](C2CC2)CCO1 + [H] | 96.3 |
| C-H | [CH]1CC(C2CC2)CCO1 + [H] | 96.0 |